**Calculated conformers (gas phase, atoms numbered as in the SMILES, hydrogens last, ±0.4 kJ/mol)**

Nc1ccc(-c2cccc(/C=C/CCO)c2)cc1

conformer	shape	ΔE (kJ/mol)
1	H19-N1-C2-C3 156°; C4-C5-C6-C7 38°; C9-C10-C11-C12 14°; C11-C12-C13-C14 -106°; C12-C13-C14-O15 64°	0.00
2	H19-N1-C2-C3 27°; C4-C5-C6-C7 -39°; C9-C10-C11-C12 171°; C11-C12-C13-C14 -106°; C12-C13-C14-O15 64°	0.02
3	H19-N1-C2-C3 -158°; C4-C5-C6-C7 37°; C9-C10-C11-C12 4°; C11-C12-C13-C14 106°; C12-C13-C14-O15 -63°	0.13
4	H19-N1-C2-C3 157°; C4-C5-C6-C7 142°; C9-C10-C11-C12 178°; C11-C12-C13-C14 120°; C12-C13-C14-O15 63°	5.55
5	H19-N1-C2-C3 155°; C4-C5-C6-C7 37°; C9-C10-C11-C12 162°; C11-C12-C13-C14 120°; C12-C13-C14-O15 63°	5.69

Nc1ccc(-c2cccc(/C=C\CCO)c2)cc1

conformer	shape	ΔE (kJ/mol)
1	H19-N1-C2-C3 -28°; C4-C5-C6-C7 31°; C9-C10-C11-C12 133°; C11-C12-C13-C14 118°; C12-C13-C14-O15 -71°	0.00
2	H19-N1-C2-C3 26°; C4-C5-C6-C7 37°; C9-C10-C11-C12 44°; C11-C12-C13-C14 121°; C12-C13-C14-O15 -65°	0.26
3	H19-N1-C2-C3 -26°; C4-C5-C6-C7 142°; C9-C10-C11-C12 143°; C11-C12-C13-C14 -139°; C12-C13-C14-O15 -65°	2.26
4	H19-N1-C2-C3 -26°; C4-C5-C6-C7 -38°; C9-C10-C11-C12 138°; C11-C12-C13-C14 111°; C12-C13-C14-O15 175°	3.37
5	H19-N1-C2-C3 27°; C4-C5-C6-C7 38°; C9-C10-C11-C12 -39°; C11-C12-C13-C14 -139°; C12-C13-C14-O15 59°	4.38

Nc1ccc(-c2cccc(/C=C\CCl)c2)cc1

conformer	shape	ΔE (kJ/mol)
1	H18-N1-C2-C3 -27°; C4-C5-C6-C7 -147°; C9-C10-C11-C12 138°; C11-C12-C13-Cl14 105°	0.00
2	H18-N1-C2-C3 157°; C4-C5-C6-C7 -33°; C9-C10-C11-C12 -139°; C11-C12-C13-Cl14 -104°	0.24
3	H18-N1-C2-C3 27°; C4-C5-C6-C7 143°; C9-C10-C11-C12 -41°; C11-C12-C13-Cl14 105°	2.52
4	H18-N1-C2-C3 -28°; C4-C5-C6-C7 37°; C9-C10-C11-C12 48°; C11-C12-C13-Cl14 124°	6.13

Nc1ccc(-c2cccc(/C=C\CF)c2)cc1

conformer	shape	ΔE (kJ/mol)
1	H18-N1-C2-C3 27°; C4-C5-C6-C7 33°; C9-C10-C11-C12 140°; C11-C12-C13-F14 96°	0.00
2	H18-N1-C2-C3 156°; C4-C5-C6-C7 -144°; C9-C10-C11-C12 -145°; C11-C12-C13-F14 -95°	1.35
3	H18-N1-C2-C3 -157°; C4-C5-C6-C7 38°; C9-C10-C11-C12 -142°; C11-C12-C13-F14 143°	1.55
4	H18-N1-C2-C3 -26°; C4-C5-C6-C7 142°; C9-C10-C11-C12 -40°; C11-C12-C13-F14 96°	1.73
5	H18-N1-C2-C3 155°; C4-C5-C6-C7 -143°; C9-C10-C11-C12 -38°; C11-C12-C13-F14 96°	1.85